Computed bond lengths and angles (isolated molecules, atoms numbered as in the SMILES, hydrogens last)

**Cc1cnncc1NCn1ncnn1**

| bond | length (Å) |
| --- | --- |
| C1-C2 | 1.496 |
| C2:C3 | 1.390 |
| C3:N4 | 1.332 |
| N4:N5 | 1.328 |
| N5:C6 | 1.330 |
| C6:C7 | 1.400 |
| C7-N8 | 1.390 |
| N8-C9 | 1.424 |
| C9-N10 | 1.463 |
| N10:N11 | 1.323 |
| N11:C12 | 1.326 |
| C12:N13 | 1.349 |
| N13:N14 | 1.310 |
| C7:C2 | 1.391 |
| N14:N10 | 1.321 |

| angle | value (degrees) |
| --- | --- |
| C1-C2-C3 | 122.1 |
| C1-C2-C7 | 122.1 |
| C3-C2-C7 | 115.8 |
| C2-C3-N4 | 125.4 |
| C3-N4-N5 | 118.4 |
| N4-N5-C6 | 119.9 |
| N5-C6-C7 | 123.8 |
| C6-C7-N8 | 123.0 |
| C6-C7-C2 | 116.7 |
| N8-C7-C2 | 120.3 |
| C7-N8-C9 | 121.1 |
| N8-C9-N10 | 113.3 |
| C9-N10-N11 | 122.7 |
| C9-N10-N14 | 123.0 |

**Cc1cnncc1OC(F)(F)F**

| bond | length (Å) |
| --- | --- |
| C1-C2 | 1.495 |
| C2:C3 | 1.394 |
| C3:N4 | 1.330 |
| N4:N5 | 1.327 |
| N5:C6 | 1.332 |
| C6:C7 | 1.392 |
| C7-O8 | 1.381 |
| O8-C9 | 1.354 |
| C9-F10 | 1.316 |
| C9-F11 | 1.330 |
| C9-F12 | 1.330 |
| C7:C2 | 1.381 |

| angle | value (degrees) |
| --- | --- |
| C1-C2-C3 | 122.8 |
| C1-C2-C7 | 122.5 |
| C3-C2-C7 | 114.6 |
| C2-C3-N4 | 125.1 |
| C3-N4-N5 | 118.9 |
| N4-N5-C6 | 120.0 |
| N5-C6-C7 | 122.3 |
| C6-C7-O8 | 125.6 |
| C6-C7-C2 | 119.0 |
| O8-C7-C2 | 115.4 |
| C7-O8-C9 | 120.2 |
| O8-C9-F10 | 107.1 |
| O8-C9-F11 | 112.2 |
| O8-C9-F12 | 112.2 |

**Cc1cnncc1S(=O)(=O)c1nc[nH]n1**

| bond | length (Å) |
| --- | --- |
| C1-C2 | 1.497 |
| C2:C3 | 1.402 |
| C3:N4 | 1.327 |
| N4:N5 | 1.333 |
| N5:C6 | 1.328 |
| C6:C7 | 1.397 |
| C7-S8 | 1.770 |
| S8=O9 | 1.426 |
| S8=O10 | 1.425 |
| S8-C11 | 1.768 |
| C11:N12 | 1.359 |
| N12:C13 | 1.316 |
| C13:N14 | 1.345 |
| N14:N15 | 1.345 |
| C7:C2 | 1.387 |
| N15:C11 | 1.320 |

| angle | value (degrees) |
| --- | --- |
| C1-C2-C3 | 120.1 |
| C1-C2-C7 | 126.3 |
| C3-C2-C7 | 113.6 |
| C2-C3-N4 | 125.6 |
| C3-N4-N5 | 119.6 |
| N4-N5-C6 | 118.6 |
| N5-C6-C7 | 123.6 |
| C6-C7-S8 | 117.2 |
| C6-C7-C2 | 118.9 |
| S8-C7-C2 | 123.9 |
| C7-S8-O9 | 108.8 |
| C7-S8-O10 | 107.9 |
| C7-S8-C11 | 101.5 |
| O9-S8-O10 | 121.8 |